Computed isomers (isolated molecules, 298.15 K, from a machine-learned potential, ±1.1 kJ/mol)

C10H19N

isomer,enthalpy above the lowest of these (kJ/mol)
C=C/C=C/N(C)CC(C)(C)C,0
C=C/C=C\N(C)CC(C)(C)C,17

C6H11NO5S

isomer,enthalpy above the lowest of these (kJ/mol)
CS(=O)(=O)[C@@H]1CCC[C@H]([N+](=O)[O-])O1,6
CS(=O)(=O)[C@@H]1CCC[C@@H]([N+](=O)[O-])O1,0

C12H11F3O

isomer,enthalpy above the lowest of these (kJ/mol)
CCC(=O)/C=C\c1ccc(C(F)(F)F)cc1,19
CCC(=O)/C=C/c1ccc(C(F)(F)F)cc1,0

C14H13FN2O

isomer,enthalpy above the lowest of these (kJ/mol)
Nc1ccc(/C(Cc2ccc(F)cc2)=N/O)cc1,0
Nc1ccc(/C(Cc2ccc(F)cc2)=N\O)cc1,8

C9H25N5Si

isomer,enthalpy above the lowest of these (kJ/mol)
C[Si](C)(C)[C@@]1(CN)CNCC[C@@]1(N)NN,6
C[Si](C)(C)[C@@]1(CN)CNCC[C@]1(N)NN,0

C3H6N3OP

isomer,enthalpy above the lowest of these (kJ/mol)
CP(C)c1nnon1,51
CP(C)c1nnno1,0